# Computed conformers (gas phase, atoms numbered as in the SMILES, hydrogens last, machine-learned potential, ±0.1 kcal/mol)

## C#CN1C[C@@](Cl)(C(C)=O)CCC[C@H](S(C)(=O)=O)[C@@H]1C(=O)OC

conformer  shape                                                                                 ΔE (kcal/mol)
1          C4-C5-C7-C8 -157°; C12-C13-S14-C15 -178°; C13-C18-C19-O20 110°; C18-C19-O21-C22 176°  0.00
2          C4-C5-C7-C8 180°; C12-C13-S14-C15 -180°; C13-C18-C19-O20 -72°; C18-C19-O21-C22 -172°  0.34
3          C4-C5-C7-C8 -151°; C12-C13-S14-C15 66°; C13-C18-C19-O20 -72°; C18-C19-O21-C22 -171°   1.15
4          C4-C5-C7-C8 -47°; C12-C13-S14-C15 54°; C13-C18-C19-O20 84°; C18-C19-O21-C22 174°      1.71
5          C4-C5-C7-C8 -47°; C12-C13-S14-C15 -178°; C13-C18-C19-O20 110°; C18-C19-O21-C22 175°   2.13

## C#CN1C[C@@](Cl)(C(C)=O)CCC[C@H](S(C)(=O)=O)[C@H]1C(=O)OC

conformer  shape                                                                                 ΔE (kcal/mol)
1          C4-C5-C7-C8 -152°; C12-C13-S14-C15 81°; C13-C18-C19-O20 40°; C18-C19-O21-C22 -178°    0.00
2          C4-C5-C7-C8 -46°; C12-C13-S14-C15 -55°; C13-C18-C19-O20 50°; C18-C19-O21-C22 -180°    0.64
3          C4-C5-C7-C8 179°; C12-C13-S14-C15 -55°; C13-C18-C19-O20 47°; C18-C19-O21-C22 -180°    0.85
4          C4-C5-C7-C8 -46°; C12-C13-S14-C15 -77°; C13-C18-C19-O20 -114°; C18-C19-O21-C22 -175°  1.86
5          C4-C5-C7-C8 -156°; C12-C13-S14-C15 -82°; C13-C18-C19-O20 -3°; C18-C19-O21-C22 -179°   3.00

## C#CN1C[C@@](Cl)(/C=N/O)CC[C@@H]1NC(=O)Nc1cnc[nH]1

conformer  shape                                                                                                                                                                      ΔE (kcal/mol)
1          C4-C5-C7-N8 0°; C7-N8-O9-H26 180°; C11-C12-N13-C14 147°; C12-N13-C14-O15 -23°; N13-C14-N16-C17 -19°                                                                        0.00
2          C4-C5-C7-N8 120°; C7-N8-O9-H26 -179°; C11-C12-N13-C14 145°; C12-N13-C14-O15 -21°; N13-C14-N16-C17 178°; hydrogen bond N21-H···O15 2.03 Å                                   1.36
3          C4-C5-C7-N8 2°; C7-N8-O9-H26 179°; C11-C12-N13-C14 86°; C12-N13-C14-O15 -12°; N13-C14-N16-C17 176°; hydrogen bond N21-H···O15 2.04 Å                                       2.63
4          C4-C5-C7-N8 126°; C7-N8-O9-H26 179°; C11-C12-N13-C14 163°; C12-N13-C14-O15 -153°; N13-C14-N16-C17 178°; hydrogen bond N16-H···N3 2.17 Å; hydrogen bond N21-H···O15 2.04 Å  3.44